Conformers, calculated (isolated molecules, atoms numbered as in the SMILES, hydrogens last, ±0.1 kcal/mol)

C=C(C)c1ccc(N(C)C)cc1:

conformer	shape	relative energy (kcal/mol)
1	C1-C2-C4-C5 -24°; C6-C7-N8-C9 19°	0.00
2	C1-C2-C4-C5 -160°; C6-C7-N8-C9 137°	0.29

Nc1ccc(/C=C/C=C/CC(=O)O)cc1:

conformer	shape	relative energy (kcal/mol)
1	H16-N1-C2-C3 -156°; C4-C5-C6-C7 179°; C6-C7-C8-C9 -179°; C8-C9-C10-C11 131°; C9-C10-C11-O12 10°	0.00
2	H16-N1-C2-C3 -156°; C4-C5-C6-C7 5°; C6-C7-C8-C9 -179°; C8-C9-C10-C11 118°; C9-C10-C11-O12 -124°	0.26
3	H16-N1-C2-C3 26°; C4-C5-C6-C7 -176°; C6-C7-C8-C9 -179°; C8-C9-C10-C11 -13°; C9-C10-C11-O12 85°	1.40
4	H16-N1-C2-C3 156°; C4-C5-C6-C7 -1°; C6-C7-C8-C9 -180°; C8-C9-C10-C11 3°; C9-C10-C11-O12 32°	1.78

Nc1ccc(/C=C/C=C\CC(=O)O)cc1:

conformer	shape	relative energy (kcal/mol)
1	H16-N1-C2-C3 157°; C4-C5-C6-C7 8°; C6-C7-C8-C9 -179°; C8-C9-C10-C11 -79°; C9-C10-C11-O12 103°	0.00
2	H16-N1-C2-C3 27°; C4-C5-C6-C7 -179°; C6-C7-C8-C9 180°; C8-C9-C10-C11 148°; C9-C10-C11-O12 10°	0.19